Computed conformers of O[C@H](C1CCCCC1)[C@]12CCCSC[C@@H]1CCC2 (gas phase, atoms numbered as in the SMILES, hydrogens last, from a machine-learned potential, ±0.4 kJ/mol):

| conformer | shape | ΔE (kJ/mol) |
| --- | --- | --- |
| 1 | H19-O1-C2-C3 160°; O1-C2-C3-C4 -32°; O1-C2-C9-C10 58°; C2 on C3 equatorial | 0.00 |
| 2 | H19-O1-C2-C3 -153°; O1-C2-C3-C4 -53°; O1-C2-C9-C10 -62°; C2 on C3 equatorial | 1.46 |
| 3 | H19-O1-C2-C3 -59°; O1-C2-C3-C4 168°; O1-C2-C9-C10 -41°; C2 on C3 equatorial | 14.13 |
| 4 | H19-O1-C2-C3 -58°; O1-C2-C3-C4 89°; O1-C2-C9-C10 78°; C2 on C3 equatorial | 14.81 |
| 5 | H19-O1-C2-C3 58°; O1-C2-C3-C4 56°; O1-C2-C9-C10 -36°; C2 on C3 equatorial | 19.36 |